**Calculated vibrations of CC[C@@H]([C@@H]1C[C@H](S)[C@@H]2CCCC[C@@H]21)[N@]1[C@H](NC)[C@@H]1NO, C15H29N3OS (gas phase, harmonic)**

Harmonic vibrations (cm^-1): 30, 49, 60, 83, 92, 105, 108, 132, 146, 155, 174, 184, 209, 210, 219, 233, 237, 266, 276, 296, 312, 327, 339, 365, 383, 402, 422, 450, 473, 541, 562, 584, 601, 616, 640, 701, 719, 759, 789, 816, 828, 841, 859, 870, 877, 884, 890, 912, 920, 928, 954, 970, 995, 1022, 1029, 1036, 1049, 1062, 1065, 1074, 1082, 1090, 1102, 1115, 1119, 1128, 1144, 1161, 1170, 1184, 1192, 1206, 1228, 1234, 1243, 1251, 1259, 1283, 1286, 1304, 1314, 1321, 1324, 1328, 1338, 1346, 1351, 1357, 1363, 1373, 1381, 1386, 1390, 1399, 1400, 1404, 1411, 1413, 1423, 1460, 1473, 1484, 1486, 1495, 1497, 1504, 1505, 1506, 1509, 1515, 1519, 1530, 2698, 2965, 2989, 2998, 3007, 3008, 3017, 3026, 3032, 3035, 3040, 3042, 3054, 3054, 3056, 3073, 3077, 3092, 3095, 3097, 3098, 3106, 3112, 3129, 3136, 3176, 3522, 3536, 3834
Zero-point energy: 11.935 eV
Entropy at 298.15 K (vibrations below 60 cm^-1 counted as 60): 624.2 J/(mol K)
Rotational constants (GHz): 0.476, 0.207, 0.172